Computed reaction enthalpies from bond strengths (gas phase, 298.15 K, bond dissociation enthalpies in kcal/mol, from a machine-learned potential, ±0.5 kcal/mol)

CSC(=O)C=CCO + hydrogen ([H][H]) → C=CC(=O)SC + methanol (CO): ΔH -4.6 kcal/mol
  broken: C-C in CSC(=O)C=CCO 99.1, H-H in hydrogen ([H][H]) 104.1
  formed: C-H in C=CC(=O)SC 111.8, C-H in methanol (CO) 96.0